# Computed heats of reaction (isolated molecules, 298.15 K, ±0.5 to 1.2 kcal/mol)

reaction: type, heat of reaction (kcal/mol)
- CC1CNCC2CCC12 + hydrogen ([H][H]) -> CCC1CCNCC1C: opening of the four-membered ring with hydrogen, -34.2
- CC1CNCC2CCC12 + hydrogen ([H][H]) -> CC1CNCC(C)C1C: opening of the four-membered ring with hydrogen, -36.1
- CC1CNCC2CCC12 + chlorine (ClCl) -> CC1(Cl)CNCC2CCC21 + hydrogen chloride (Cl): chlorination of a saturated carbon, -34.5
- CC1CNCC2CCC12 + chlorine (ClCl) -> CC1C(Cl)NCC2CCC21 + hydrogen chloride (Cl): chlorination of a saturated carbon, -34.3
- CC1CNCCC1C(=O)OC=NO + chlorine (ClCl) -> CC1(Cl)CNCCC1C(=O)OC=NO + hydrogen chloride (Cl): chlorination of a saturated carbon, -29.2
- CC1CNCCC1C(=O)OC=NO + methane (C) -> CC1CCNCC1C + O=COC=NO: exchange of groups with methane, 10.5
- CC1CNCCC1C(=O)OC=NO + chlorine (ClCl) -> O=C(OC=NO)C1CCNCC1CCl + hydrogen chloride (Cl): chlorination of a saturated carbon, -28.8
- CC1CNCCC1C(=O)OC=NO + water (O) -> CC1CNCCC1C(=O)O + OC=NO: hydrolysis of the C(=O)-O bond, -6.8
- CC1CNCCC1C(=O)OC=NO + hydrogen ([H][H]) -> CC1CNCCC1C(=O)OCNO: hydrogenation of the C=N bond, -17.2
- CC1CNCCC1C(F)F + chlorine (ClCl) -> CC1CNCCC1(Cl)C(F)F + hydrogen chloride (Cl): chlorination of a saturated carbon, -30.6
- CC1CNCCC1C(F)F + chlorine (ClCl) -> CC1C(Cl)NCCC1C(F)F + hydrogen chloride (Cl): chlorination of a saturated carbon, -31.7
- CC1CNCCC1C(F)F + methane (C) -> CC1CCNCC1C + FCF: exchange of groups with methane, 8.2
- CC1CNCNC1(CCC(=NO)C1(F)CNCNC1)[Si](C)(C)C + chlorine (ClCl) -> CC1CNCNC1(CC(Cl)C(=NO)C1(F)CNCNC1)[Si](C)(C)C + hydrogen chloride (Cl): chlorination of a saturated carbon, -29.6
- CC1CNCNC1(CCC(=NO)C1(F)CNCNC1)[Si](C)(C)C + methane (C) -> CCCC1([Si](C)(C)C)NCNCC1C + ON=CC1(F)CNCNC1: exchange of groups with methane, 5.2
- CC1CNCNC1(CCC(=NO)C1(F)CNCNC1)[Si](C)(C)C + hydrogen ([H][H]) -> CC1CNCNC1(CCC(NO)C1(F)CNCNC1)[Si](C)(C)C: hydrogenation of the C=N bond, -14.6
- CC1CNCNC1(CCC(=NO)C1(F)CNCNC1)[Si](C)(C)C + chlorine (ClCl) -> CC1CNCNC1(CCC(=NO)C1(F)CNC(Cl)NC1)[Si](C)(C)C + hydrogen chloride (Cl): chlorination of a saturated carbon, -30.0
- CC1CNCNC1(CCC(=NO)C1(F)CNCNC1)[Si](C)(C)C + methane (C) -> CC1(F)CNCNC1 + CC1CNCNC1(CCC=NO)[Si](C)(C)C: exchange of groups with methane, 0.4
- CC1CNCS1 + chlorine (ClCl) -> CC1CNC(Cl)S1 + hydrogen chloride (Cl): chlorination of a saturated carbon, -31.8
- CC1CNCS1 + hydrogen peroxide (OO) -> CC1CNCS1=O + water (O): oxidation of the sulfur atom with hydrogen peroxide, -51.5
- CC1CNCS1 + chlorine (ClCl) -> CC1(Cl)CNCS1 + hydrogen chloride (Cl): chlorination of a saturated carbon, -31.9
- CC1CNCSC1 + chlorine (ClCl) -> CC1(Cl)CNCSC1 + hydrogen chloride (Cl): chlorination of a saturated carbon, -32.6
- CC1CNCSC1 + hydrogen peroxide (OO) -> CC1CNCS(=O)C1 + water (O): oxidation of the sulfur atom with hydrogen peroxide, -50.7
- CC1CNCSC1 + chlorine (ClCl) -> CC1CNCSC1Cl + hydrogen chloride (Cl): chlorination of a saturated carbon, -28.8
- CC1CNCSC1F + chlorine (ClCl) -> FC1SCNCC1CCl + hydrogen chloride (Cl): chlorination of a saturated carbon, -27.9
- CC1CNCSC1F + chlorine (ClCl) -> CC1C(Cl)NCSC1F + hydrogen chloride (Cl): chlorination of a saturated carbon, -30.4
- CC1CNCSC1F + hydrogen peroxide (OO) -> CC1CNCS(=O)C1F + water (O): oxidation of the sulfur atom with hydrogen peroxide, -49.4
- CC1CNc2[nH]ncc21 + chlorine (ClCl) -> CC1CNc2[nH]nc(Cl)c21 + hydrogen chloride (Cl): chlorination of the aromatic ring, -28.8
- CC1CNc2[nH]ncc21 + chlorine (ClCl) -> ClCC1CNc2[nH]ncc21 + hydrogen chloride (Cl): chlorination of a saturated carbon, -29.7
- CC1CNc2[nH]ncc21 + nitric acid (O[N+](=O)[O-]) -> CC1CNc2[nH]nc([N+](=O)[O-])c21 + water (O): nitration of the aromatic ring with nitric acid, -28.7
- CC1CNc2[nH]ncc21 + chlorine (ClCl) -> CC1c2cn[nH]c2NC1Cl + hydrogen chloride (Cl): chlorination of a saturated carbon, -33.4
- CC1COC(C#N)CC1(CN)B(O)O + methane (C) -> hydrogen cyanide (C#N) + CC1CC(CN)(B(O)O)C(C)CO1: exchange of groups with methane, 10.5
- CC1COC(C#N)CC1(CN)B(O)O + chlorine (ClCl) -> CC1COC(Cl)(C#N)CC1(CN)B(O)O + hydrogen chloride (Cl): chlorination of a saturated carbon, -22.7
- CC1COC(C#N)CC1(CN)B(O)O + water (O) -> CC1COC(C(N)=O)CC1(CN)B(O)O: addition of water to the C≡N bond, -15.0
- CC1COC(C#N)CC1(CN)B(O)O + chlorine (ClCl) -> CC1C(Cl)OC(C#N)CC1(CN)B(O)O + hydrogen chloride (Cl): chlorination of a saturated carbon, -26.4
- CC1COCC(C(C)(C)O)C1 + chlorine (ClCl) -> CC1COC(Cl)C(C(C)(C)O)C1 + hydrogen chloride (Cl): chlorination of a saturated carbon, -35.0
- CC1COCC(C(C)(C)O)C1 + chlorine (ClCl) -> CC1COCC(Cl)(C(C)(C)O)C1 + hydrogen chloride (Cl): chlorination of a saturated carbon, -32.3
- CC1COCC(C(C)(C)O)C1 + methane (C) -> 2-propanol (CC(C)O) + CC1COCC(C)C1: exchange of groups with methane, 4.3
- CC1COCC(C(C)(C)O)C1 -> CC(C)=C1COCC(C)C1 + water (O): loss of water, 12.5